Calculated bond dissociation enthalpy by substituent (isolated molecules, 298.15 K, ±0.5 kcal/mol):

| substituent | molecule | product | bond dissociation enthalpy (kcal/mol) |
| --- | --- | --- | --- |
| isopropyl | CC(C)CNCC(C)C | [CH2]C(C)C + CC(C)C[NH] | 82.2 |
| ethyl | CCCNCC(C)C | CCC[NH] + [CH2]C(C)C | 82.4 |
| aminomethyl | CC(C)CNCCN | [CH2]C(C)C + [NH]CCN | 82.6 |
| methyl | CCNCC(C)C | CC[NH] + [CH2]C(C)C | 82.6 |
| carbamoyl | CC(C)CNCC(N)=O | [CH2]C(C)C + [NH]CC(N)=O | 82.8 |
| cyclopropyl | CC(C)CNCC1CC1 | [CH2]C(C)C + [NH]CC1CC1 | 82.8 |
| hydroxymethyl | CC(C)CNCCO | [CH2]C(C)C + [NH]CCO | 83.0 |
| vinyl | C=CCNCC(C)C | C=CC[NH] + [CH2]C(C)C | 83.2 |
| methoxycarbonyl | COC(=O)CNCC(C)C | COC(=O)C[NH] + [CH2]C(C)C | 83.3 |
| hydroxy | CC(C)CNCO | [CH2]C(C)C + [NH]CO | 83.6 |
| phenyl | CC(C)CNCc1ccccc1 | [CH2]C(C)C + [NH]Cc1ccccc1 | 83.7 |
| benzyl | CC(C)CNCCc1ccccc1 | [CH2]C(C)C + [NH]CCc1ccccc1 | 83.8 |
| mercapto | CC(C)CNCS | [CH2]C(C)C + [NH]CS | 84.0 |
| acetamido | CC(=O)NCNCC(C)C | CC(=O)NC[NH] + [CH2]C(C)C | 84.1 |
| trifluoromethyl | CC(C)CNCC(F)(F)F | [CH2]C(C)C + [NH]CC(F)(F)F | 84.5 |
| cyano | CC(C)CNCC#N | [CH2]C(C)C + N#CC[NH] | 86.0 |
| fluoro | CC(C)CNCF | [CH2]C(C)C + [NH]CF | 86.3 |
| nitro | CC(C)CNC[N+](=O)[O-] | [CH2]C(C)C + [NH]C[N+](=O)[O-] | 86.5 |
| chloro | CC(C)CNCCl | [CH2]C(C)C + [NH]CCl | 87.4 |
| bromo | CC(C)CNCBr | [CH2]C(C)C + [NH]CBr | 88.4 |